Conformers (calculated, isolated molecules, atoms numbered as in the SMILES, hydrogens last, machine-learned potential, ±0.4 kJ/mol)

CO[C@@H]1S[C@H](C(C)C)[C@@H](Sc2sc(N)cc2F)c2ccncc21

| conformer | shape | ΔE (kJ/mol) |
| --- | --- | --- |
| 1 | C1-O2-C3-S4 -73°; S4-C5-C6-C7 74°; C5-C9-S10-C11 70°; C9-S10-C11-S12 86°; S12-C13-N14-H37 157° | 0.00 |
| 2 | C1-O2-C3-S4 -71°; S4-C5-C6-C7 -62°; C5-C9-S10-C11 44°; C9-S10-C11-S12 72°; S12-C13-N14-H37 35° | 1.80 |
| 3 | C1-O2-C3-S4 67°; S4-C5-C6-C7 -175°; C5-C9-S10-C11 -170°; C9-S10-C11-S12 83°; S12-C13-N14-H37 32° | 2.38 |
| 4 | C1-O2-C3-S4 55°; S4-C5-C6-C7 73°; C5-C9-S10-C11 69°; C9-S10-C11-S12 87°; S12-C13-N14-H37 -159° | 4.41 |
| 5 | C1-O2-C3-S4 -66°; S4-C5-C6-C7 -176°; C5-C9-S10-C11 -174°; C9-S10-C11-S12 -100°; S12-C13-N14-H37 -27° | 5.47 |

CO[C@@H]1S[C@H](C(C)C)[C@H](Sc2sc(N)cc2F)c2ccncc21

| conformer | shape | ΔE (kJ/mol) |
| --- | --- | --- |
| 1 | C1-O2-C3-S4 72°; S4-C5-C6-C7 -172°; C5-C9-S10-C11 167°; C9-S10-C11-S12 103°; S12-C13-N14-H37 27° | 0.00 |
| 2 | C1-O2-C3-S4 62°; S4-C5-C6-C7 -174°; C5-C9-S10-C11 -86°; C9-S10-C11-S12 -85°; S12-C13-N14-H37 27° | 0.25 |
| 3 | C1-O2-C3-S4 -71°; S4-C5-C6-C7 62°; C5-C9-S10-C11 -80°; C9-S10-C11-S12 -83°; S12-C13-N14-H37 159° | 2.51 |
| 4 | C1-O2-C3-S4 -70°; S4-C5-C6-C7 -170°; C5-C9-S10-C11 165°; C9-S10-C11-S12 106°; S12-C13-N14-H37 153° | 6.28 |
| 5 | C1-O2-C3-S4 -159°; S4-C5-C6-C7 -178°; C5-C9-S10-C11 -169°; C9-S10-C11-S12 98°; S12-C13-N14-H37 157° | 6.74 |

CC[C@@H]1CC[C@@H]1C(=O)OC

| conformer | shape | ΔE (kJ/mol) |
| --- | --- | --- |
| 1 | C1-C2-C3-C4 -68°; C5-C6-C7-O8 -14°; C6-C7-O9-C10 177° | 0.00 |
| 2 | C1-C2-C3-C4 -179°; C5-C6-C7-O8 -17°; C6-C7-O9-C10 176° | 0.13 |
| 3 | C1-C2-C3-C4 -76°; C5-C6-C7-O8 -10°; C6-C7-O9-C10 176° | 1.26 |
| 4 | C1-C2-C3-C4 -180°; C5-C6-C7-O8 -24°; C6-C7-O9-C10 177° | 2.28 |
| 5 | C1-C2-C3-C4 178°; C5-C6-C7-O8 158°; C6-C7-O9-C10 -177° | 3.88 |